## Binding of pairs of molecules (computed, gas phase, best geometry found, against the relaxed molecules far apart, ±0.004 eV)

{"pair": "CNC (dimethylamine) with C (methane)", "energy_gained_on_contact_ev": 0.068}
{"pair": "CCC(=O)OC with CC (ethane)", "energy_gained_on_contact_ev": 0.114}
{"pair": "CO[C@@H]1C=N1 with C=C (ethylene)", "energy_gained_on_contact_ev": 0.119}
{"pair": "C[SiH2]Cl with Br (hydrogen bromide)", "energy_gained_on_contact_ev": 0.131}
{"pair": "C#C[C@@H]1CS1 with CF (fluoromethane)", "energy_gained_on_contact_ev": 0.153}
{"pair": "CSSCO with C#N (hydrogen cyanide)", "energy_gained_on_contact_ev": 0.226}
{"pair": "C[S@@](=O)CCl with FC(F)F (fluoroform)", "energy_gained_on_contact_ev": 0.266}
{"pair": "N (ammonia) with c1cc[nH]c1 (pyrrole)", "energy_gained_on_contact_ev": 0.293}
{"pair": "CC(=O)C[SiH2]F with Cl (hydrogen chloride)", "energy_gained_on_contact_ev": 0.339}
{"pair": "C#C/C=C(/C)O with CN(C)C (trimethylamine)", "energy_gained_on_contact_ev": 0.373}
{"pair": "N#C[C@@H](O)C[SiH3] with c1ccncc1 (pyridine)", "energy_gained_on_contact_ev": 0.499}
{"pair": "[C-]#N (cyanide) with Nc1ccccc1 (aniline)", "energy_gained_on_contact_ev": 0.740}

15
CNC and C, energy gained on contact 0.068 eV
C -0.4019 0.7603 1.3654
N -1.2005 0.4121 0.2024
C -1.4133 -1.0225 0.1110
H -0.3154 1.8419 1.4445
H 0.6011 0.3515 1.2426
H -0.8097 0.3698 2.3075
H -2.0940 0.8802 0.2581
H -2.0759 -1.2459 -0.7225
H -1.8378 -1.4599 1.0246
H -0.4578 -1.5116 -0.0786
C 1.9983 0.1250 -1.4313
H 2.6142 0.8813 -0.9517
H 2.2284 0.0963 -2.4928
H 2.2164 -0.8453 -0.9918
H 0.9480 0.3668 -1.2874

22
CCC(=O)OC and CC, energy gained on contact 0.114 eV
C -1.3522 -1.9185 1.5779
C 0.0827 -1.4324 1.5011
C 0.1718 0.0472 1.2447
O -0.7641 0.7962 1.1252
O 1.4522 0.4489 1.1588
C 1.6187 1.8454 0.8936
H -1.8880 -1.4161 2.3800
H -1.3804 -2.9909 1.7598
H -1.8817 -1.7100 0.6508
H 0.6269 -1.6380 2.4240
H 0.6370 -1.9338 0.7067
H 1.1550 2.4385 1.6771
H 1.1678 2.1045 -0.0614
H 2.6894 2.0120 0.8687
C -0.6089 1.1050 -2.3366
C 0.0256 -0.2647 -2.1398
H 0.0950 1.8031 -2.7891
H -1.4772 1.0438 -2.9910
H -0.9376 1.5209 -1.3858
H -0.6752 -0.9553 -1.6707
H 0.9097 -0.2056 -1.5046
H 0.3335 -0.7001 -3.0896

16
CO[C@@H]1C=N1 and C=C, energy gained on contact 0.119 eV
C 1.2006 2.0249 0.5870
O 0.7542 0.7667 0.1017
C 1.3025 -0.2763 0.8163
C 0.4986 -1.4226 1.1007
N 0.6176 -0.6769 2.1127
H 0.7636 2.7839 -0.0537
H 2.2899 2.0939 0.5391
H 0.8752 2.1772 1.6166
H 2.3870 -0.3003 0.8200
H -0.0135 -2.3226 0.8021
C -2.2248 -0.6979 -0.9261
C -1.3341 -0.9258 -1.8891
H -1.9879 -0.0476 -0.0955
H -3.2085 -1.1459 -0.9457
H -1.5623 -1.5683 -2.7280
H -0.3581 -0.4624 -1.8584